# Calculated conformers (gas phase, atoms numbered as in the SMILES, hydrogens last, from a machine-learned potential, ±0.1 kcal/mol)

## CN(C)CSC(=O)CCO

conformer,shape,energy above the lowest (kcal/mol)
1,C1-N2-C4-S5 64°; N2-C4-S5-C6 99°; C4-S5-C6-O7 -1°; S5-C6-C8-C9 167°; C6-C8-C9-O10 66°; hydrogen bond O10-H···O7 2.14 Å,0.00
2,C1-N2-C4-S5 -65°; N2-C4-S5-C6 179°; C4-S5-C6-O7 1°; S5-C6-C8-C9 -168°; C6-C8-C9-O10 -66°; hydrogen bond O10-H···O7 2.14 Å,2.35
3,C1-N2-C4-S5 -72°; N2-C4-S5-C6 106°; C4-S5-C6-O7 -3°; S5-C6-C8-C9 164°; C6-C8-C9-O10 66°; hydrogen bond O10-H···O7 2.13 Å,3.22

## CN(C)CSC(=O)CS(C)(=O)=O

conformer,shape,energy above the lowest (kcal/mol)
1,C1-N2-C4-S5 64°; N2-C4-S5-C6 96°; C4-S5-C6-O7 6°; S5-C6-C8-S9 108°; C6-C8-S9-C10 70°,0.00
2,C1-N2-C4-S5 -66°; N2-C4-S5-C6 98°; C4-S5-C6-O7 0°; S5-C6-C8-S9 -111°; C6-C8-S9-C10 -69°,0.95
3,C1-N2-C4-S5 66°; N2-C4-S5-C6 178°; C4-S5-C6-O7 3°; S5-C6-C8-S9 110°; C6-C8-S9-C10 70°,2.94

## COC(=O)CC(=O)SCB(O)O

conformer,shape,energy above the lowest (kcal/mol)
1,C1-O2-C3-O4 2°; O2-C3-C5-C6 27°; C3-C5-C6-O7 75°; C5-C6-S8-C9 169°; C6-S8-C9-B10 -68°,0.00
2,C1-O2-C3-O4 1°; O2-C3-C5-C6 57°; C3-C5-C6-O7 -116°; C5-C6-S8-C9 -3°; C6-S8-C9-B10 66°; hydrogen bond O12-H···O4 1.88 Å,4.39
3,C1-O2-C3-O4 -1°; O2-C3-C5-C6 -54°; C3-C5-C6-O7 113°; C5-C6-S8-C9 8°; C6-S8-C9-B10 89°,7.01

## COC(=O)CC(=O)SCCC#N

conformer,shape,energy above the lowest (kcal/mol)
1,C1-O2-C3-O4 0°; O2-C3-C5-C6 172°; C3-C5-C6-O7 -84°; C5-C6-S8-C9 -173°; C6-S8-C9-C10 75°,0.00
2,C1-O2-C3-O4 0°; O2-C3-C5-C6 176°; C3-C5-C6-O7 86°; C5-C6-S8-C9 171°; C6-S8-C9-C10 -77°,0.13
3,C1-O2-C3-O4 -3°; O2-C3-C5-C6 -71°; C3-C5-C6-O7 -20°; C5-C6-S8-C9 177°; C6-S8-C9-C10 77°,0.40
4,C1-O2-C3-O4 3°; O2-C3-C5-C6 74°; C3-C5-C6-O7 18°; C5-C6-S8-C9 -176°; C6-S8-C9-C10 76°,0.45
5,C1-O2-C3-O4 3°; O2-C3-C5-C6 70°; C3-C5-C6-O7 21°; C5-C6-S8-C9 -177°; C6-S8-C9-C10 -78°,0.51